Calculated conformers of CS(=O)(=O)[C@@H](O)c1n[nH]nc1C(O)O (isolated molecules, atoms numbered as in the SMILES, hydrogens last, ±0.1 kcal/mol):

conformer  shape                                                                                                                                                                                               relative energy (kcal/mol)
1          C1-S2-C5-O6 53°; S2-C5-O6-H19 87°; S2-C5-C7-N8 102°; N10-C11-C12-O13 140°; C11-C12-O13-H22 168°; hydrogen bond O6-H···O13 1.77 Å; hydrogen bond O14-H···O4 1.83 Å                                   0.00
2          C1-S2-C5-O6 178°; S2-C5-O6-H19 86°; S2-C5-C7-N8 103°; N10-C11-C12-O13 140°; C11-C12-O13-H22 168°; hydrogen bond O6-H···O13 1.79 Å; hydrogen bond O14-H···O3 1.81 Å                                  2.51
3          C1-S2-C5-O6 53°; S2-C5-O6-H19 74°; S2-C5-C7-N8 90°; N10-C11-C12-O13 -161°; C11-C12-O13-H22 59°; hydrogen bond O6-H···O13 1.80 Å; hydrogen bond O13-H···O4 1.93 Å; hydrogen bond O14-H···N10 2.23 Å  3.39
4          C1-S2-C5-O6 55°; S2-C5-O6-H19 83°; S2-C5-C7-N8 111°; N10-C11-C12-O13 129°; C11-C12-O13-H22 172°; hydrogen bond O6-H···O13 1.83 Å                                                                    3.41